# Calculated enthalpies of isomers (gas phase, 298.15 K)

## C10H15FO2 (±0.6 kcal/mol)

isomer: ΔH relative to the lowest isomer listed (kcal/mol)
C=C[C@@H](CF)OC/C=C\CC(C)=O: 34.2
C=C[C@@H](CC(C)=O)OC/C=C/CF: 33.2
C=C[C@@H](CF)C[C@H](C=C)C(=O)OC: 17.5
C=C[C@@H](CF)C[C@@H](C=C)OC(C)=O: 12.8
C=C[C@@H](CF)C[C@@H](C=C)CC(=O)O: 7.4
O=C(OC1CC1)[C@@H]1CCC[C@@H](F)C1: 0.0

## C10H13F6NO2S (±0.3 kcal/mol)

CS(=O)(=O)[C@@H]1CCN[C@@H]2[C@@H]1CC2(C(F)(F)F)C(F)(F)F: 8.3
CS(=O)(=O)[C@@H]1CCN[C@H]2[C@H]1CC2(C(F)(F)F)C(F)(F)F: 6.4
CS(=O)(=O)[C@@H]1CCN[C@@H]2[C@H]1CC2(C(F)(F)F)C(F)(F)F: 0.2
CS(=O)(=O)[C@@H]1CCN[C@H]2[C@@H]1CC2(C(F)(F)F)C(F)(F)F: 0.0

## C8H12O5 (±0.2 kcal/mol)

COCCOC(=O)/C=C\OC(C)=O: 2.4
COCCOC(=O)/C=C/OC(C)=O: 0.0

## C13H13NO (±0.7 kcal/mol)

COCC=C=CCc1ccc(C#N)cc1: 40.5
C=C(C)/C=C(\O)Cc1ccc(C#N)cc1: 6.1
Cc1ccc(CC(=O)/C=C/CC#N)cc1: 0.0

## C11H13ClN2O (±0.7 kcal/mol)

CN(C)C[C@@](O)(C#N)c1ccc(Cl)cc1: 5.0
CN(C)[C@@](O)(C#N)Cc1ccc(Cl)cc1: 3.2
CN(C)[C@@H]1NC(=O)[C@H]1c1ccc(Cl)cc1: 0.0

## C7H13NO (±0.4 kcal/mol)

CC(=O)NC1(C)CCC1: 14.8
acetamidocyclopentane (CC(=O)NC1CCCC1): 0.0